**Bond strengths (computed, isolated molecules, 298.15 K, ±1.9 kJ/mol)**

O=CC=CCBr:

bond  radicals formed      bond dissociation enthalpy (kJ/mol)
C-Br  [CH2]C=CC=O + [Br]   220.6
C-H   O=CC=C[CH]Br + [H]   347.4
C-H   O=[C]C=CCBr + [H]    379.3
C-C   [CH]=O + [CH]=CCBr   407.4
C-C   [CH]=CC=O + [CH2]Br  424.5
C-H   O=CC=[C]CBr + [H]    450.7
C-H   O=C[C]=CCBr + [H]    463.0

O=CC=CCC1CC1:

bond  radicals formed         bond dissociation enthalpy (kJ/mol)
C-H   O=CC=C[CH]C1CC1 + [H]   337.1
C-C   [CH2]C=CC=O + [CH]1CC1  343.5
C-H   O=[C]C=CCC1CC1 + [H]    377.9
C-C   [CH]=O + [CH]=CCC1CC1   412.1
C-C   [CH]=CC=O + [CH2]C1CC1  419.9
C-H   O=CC=CC[C]1CC1 + [H]    446.7
C-H   O=CC=[C]CC1CC1 + [H]    454.5
C-H   O=CC=CCC1[CH]C1 + [H]   456.3
C-H   O=C[C]=CCC1CC1 + [H]    473.1

O=CC=CC[N+](=O)[O-]:

bond  radicals formed                bond dissociation enthalpy (kJ/mol)
C-N   [CH2]C=CC=O + O=[N+][O-]       173.2
C-H   O=CC=C[CH][N+](=O)[O-] + [H]   345.2
C-H   O=[C]C=CC[N+](=O)[O-] + [H]    380.7
C-C   [CH]=O + [CH]=CC[N+](=O)[O-]   403.3
C-C   [CH]=CC=O + [CH2][N+](=O)[O-]  419.3
C-H   O=CC=[C]C[N+](=O)[O-] + [H]    464.4
C-H   O=C[C]=CC[N+](=O)[O-] + [H]    473.9

O=CCC=CC(=O)O:

bond  radicals formed          bond dissociation enthalpy (kJ/mol)
C-C   [CH]=O + [CH2]C=CC(=O)O  276.5
C-H   O=C[CH]C=CC(=O)O + [H]   337.8
C-H   O=[C]CC=CC(=O)O + [H]    375.4
C-C   [CH2]C=O + [CH]=CC(=O)O  397.8
C-C   [CH]=CCC=O + O=[C]O      439.5
C-O   O=[C]C=CCC=O + [OH]      456.2
C-H   O=CC[C]=CC(=O)O + [H]    456.5
O-H   [O]C(=O)C=CCC=O + [H]    460.4
C-H   O=CCC=[C]C(=O)O + [H]    470.9

O=CCC=CC1CC1:

bond  radicals formed         bond dissociation enthalpy (kJ/mol)
C-C   [CH]=O + [CH2]C=CC1CC1  278.5
C-H   O=C[CH]C=CC1CC1 + [H]   325.7
C-H   O=[C]CC=CC1CC1 + [H]    372.2
C-C   [CH2]C=O + [CH]=CC1CC1  389.2
C-H   O=CCC=C[C]1CC1 + [H]    395.2
C-H   O=CCC=[C]C1CC1 + [H]    446.6
C-H   O=CCC=CC1[CH]C1 + [H]   455.4
C-H   O=CC[C]=CC1CC1 + [H]    457.2
C-C   [CH]=CCC=O + [CH]1CC1   461.5

O=CCC=CC1CCC1:

bond  radicals formed          bond dissociation enthalpy (kJ/mol)
C-C   [CH]=O + [CH2]C=CC1CCC1  284.9
C-H   O=C[CH]C=CC1CCC1 + [H]   328.9
C-H   O=CCC=C[C]1CCC1 + [H]    354.4
C-H   O=[C]CC=CC1CCC1 + [H]    372.0
C-C   [CH2]C=O + [CH]=CC1CCC1  392.4
C-H   O=CCC=CC1C[CH]C1 + [H]   419.8
C-H   O=CCC=CC1[CH]CC1 + [H]   421.1
C-C   [CH]=CCC=O + [CH]1CCC1   428.7
C-H   O=CCC=[C]C1CCC1 + [H]    453.7
C-H   O=CC[C]=CC1CCC1 + [H]    457.9